Molecules relaxed and distorted, calculated positions (Å). Atoms in the order of the SMILES, hydrogens last

**CC/C=C\[C@@H](O)Br**

2939 meV higher:
atom	x (Å)	y (Å)	z (Å)
C1	1.819	1.546	0.416
C2	1.254	0.466	-0.367
C3	0.730	-0.761	0.317
C4	-0.497	-1.134	0.500
C5	-1.724	-0.707	-0.265
O6	-2.822	-1.683	-0.404
Br7	-2.634	1.196	0.401
H8	2.335	2.267	-0.307
H9	1.042	1.978	1.054
H10	2.486	1.123	1.177
H11	2.102	-0.010	-1.046
H12	0.477	0.509	-1.158
H13	1.290	-1.141	1.156
H14	-1.147	-1.801	1.182
H15	-1.402	-0.361	-1.458
H16	-3.446	-1.295	-1.160

Relaxed:
atom	x (Å)	y (Å)	z (Å)
C1	1.732	1.451	0.447
C2	1.263	0.276	-0.411
C3	0.642	-0.789	0.437
C4	-0.645	-1.141	0.461
C5	-1.694	-0.586	-0.425
O6	-2.714	-1.506	-0.545
Br7	-2.408	1.120	0.368
H8	2.215	2.211	-0.165
H9	0.887	1.908	0.960
H10	2.446	1.119	1.200
H11	2.118	-0.145	-0.944
H12	0.563	0.636	-1.163
H13	1.307	-1.279	1.140
H14	-1.004	-1.885	1.161
H15	-1.324	-0.237	-1.384
H16	-3.382	-1.154	-1.137

**O=C(O)C[C@@H](O)c1ccncc1**

Relaxed:
atom	x (Å)	y (Å)	z (Å)
O1	-1.062	3.321	-0.227
C2	-0.565	2.647	-1.097
O3	-0.296	3.131	-2.319
C4	-0.186	1.200	-0.963
C5	-0.271	0.724	0.487
O6	-1.590	0.834	0.974
C7	0.166	-0.713	0.581
C8	1.514	-1.046	0.471
C9	1.886	-2.382	0.526
N10	1.019	-3.387	0.682
C11	-0.268	-3.054	0.791
C12	-0.744	-1.747	0.748
H13	-0.591	4.052	-2.323
H14	0.814	1.058	-1.373
H15	-0.871	0.613	-1.578
H16	0.406	1.334	1.094
H17	-1.805	1.772	0.945
H18	2.270	-0.281	0.355
H19	2.929	-2.660	0.448
H20	-0.959	-3.877	0.924
H21	-1.796	-1.537	0.855

10984 meV higher:
atom	x (Å)	y (Å)	z (Å)
O1	-1.155	3.492	-0.207
C2	-0.514	2.811	-1.141
O3	-0.421	3.130	-2.237
C4	-0.166	1.215	-0.992
C5	-0.471	0.497	0.557
O6	-1.676	0.779	0.795
C7	0.188	-0.464	0.411
C8	1.344	-1.046	0.415
C9	1.901	-2.577	0.530
N10	1.004	-3.374	0.727
C11	-0.365	-2.924	0.810
C12	-0.726	-1.715	0.655
H13	-0.863	4.016	-2.253
H14	0.771	0.862	-1.307
H15	-0.790	0.684	-1.758
H16	0.387	1.207	0.963
H17	-1.881	1.619	1.262
H18	2.169	-0.105	0.315
H19	3.014	-2.775	0.507
H20	-1.050	-3.784	0.933
H21	-2.052	-1.492	0.858

**CC(=O)CCC[C@@H](Br)CCO**

Relaxed:
atom	x (Å)	y (Å)	z (Å)
C1	-1.224	3.070	0.394
C2	-0.189	1.981	0.381
O3	0.501	1.775	-0.600
C4	-0.080	1.123	1.617
C5	-1.019	-0.092	1.520
C6	-0.762	-0.979	0.306
C7	0.644	-1.539	0.208
Br8	0.941	-2.790	1.696
C9	0.938	-2.240	-1.103
C10	1.021	-1.256	-2.269
O11	2.016	-0.272	-2.070
H12	-1.282	3.550	-0.578
H13	-0.966	3.805	1.157
H14	-2.195	2.655	0.668
H15	0.952	0.794	1.721
H16	-0.344	1.705	2.499
H17	-2.055	0.252	1.491
H18	-0.907	-0.678	2.432
H19	-1.471	-1.809	0.307
H20	-0.949	-0.406	-0.605
H21	1.393	-0.771	0.374
H22	1.896	-2.754	-1.023
H23	0.171	-2.991	-1.307
H24	1.295	-1.808	-3.167
H25	0.051	-0.791	-2.460
H26	1.625	0.463	-1.584

8365 meV higher:
atom	x (Å)	y (Å)	z (Å)
C1	-1.176	3.073	0.493
C2	-0.178	2.096	0.439
O3	0.543	1.789	-0.758
C4	-0.039	1.128	1.585
C5	-0.944	-0.087	1.433
C6	-0.859	-1.088	0.374
C7	0.631	-1.645	0.170
Br8	0.937	-2.634	1.775
C9	1.130	-2.142	-1.140
C10	0.991	-1.107	-2.236
O11	1.915	-0.307	-2.021
H12	-1.307	3.373	-0.664
H13	-0.960	3.777	1.285
H14	-2.365	2.679	0.771
H15	0.823	0.691	1.796
H16	-0.457	1.612	2.510
H17	-2.153	0.251	1.510
H18	-0.999	-0.747	2.458
H19	-1.369	-1.930	0.188
H20	-0.938	-0.121	-0.492
H21	1.435	-0.811	0.277
H22	1.761	-2.793	-1.003
H23	0.244	-2.975	-1.089
H24	1.334	-1.772	-3.051
H25	-0.099	-0.916	-2.506
H26	1.742	0.418	-1.563

**CC(=O)CCO/C=C\S(C)(=O)=O**

146 meV higher:
atom	x (Å)	y (Å)	z (Å)
C1	0.700	-2.308	1.716
C2	1.431	-1.099	1.217
O3	2.327	-1.163	0.401
C4	0.992	0.240	1.784
C5	1.323	1.400	0.872
O6	0.417	1.405	-0.238
C7	0.786	0.689	-1.315
C8	-0.107	0.005	-2.034
S9	-1.743	-0.267	-1.477
C10	-2.505	1.324	-1.486
O11	-2.385	-1.079	-2.467
O12	-1.701	-0.714	-0.111
H13	1.221	-3.213	1.420
H14	-0.299	-2.291	1.277
H15	0.584	-2.268	2.799
H16	-0.079	0.220	1.984
H17	1.503	0.365	2.743
H18	2.269	1.339	0.540
H19	1.171	2.349	1.377
H20	1.837	0.722	-1.583
H21	0.159	-0.499	-2.950
H22	-1.947	1.977	-0.821
H23	-3.519	1.172	-1.123
H24	-2.515	1.701	-2.504

Relaxed:
atom	x (Å)	y (Å)	z (Å)
C1	0.700	-2.308	1.716
C2	1.431	-1.099	1.217
O3	2.327	-1.163	0.401
C4	0.992	0.240	1.784
C5	1.323	1.400	0.872
O6	0.417	1.405	-0.238
C7	0.786	0.689	-1.315
C8	-0.107	0.005	-2.034
S9	-1.743	-0.267	-1.477
C10	-2.505	1.324	-1.486
O11	-2.385	-1.079	-2.467
O12	-1.701	-0.714	-0.111
H13	1.221	-3.213	1.420
H14	-0.299	-2.291	1.277
H15	0.584	-2.268	2.799
H16	-0.079	0.220	1.984
H17	1.503	0.365	2.743
H18	2.351	1.334	0.511
H19	1.171	2.349	1.377
H20	1.837	0.722	-1.583
H21	0.159	-0.499	-2.950
H22	-1.947	1.977	-0.821
H23	-3.519	1.172	-1.123
H24	-2.515	1.701	-2.504

**O=C[C@@H]1C(=O)OC[C@@H]1CF**

3160 meV higher:
atom	x (Å)	y (Å)	z (Å)
O1	0.203	1.999	1.619
C2	0.894	1.232	1.431
C3	0.347	-0.201	0.917
C4	1.538	-0.940	0.145
O5	2.776	-0.915	0.175
O6	0.942	-1.517	-0.917
C7	-0.615	-1.441	-0.707
C8	-0.898	-0.121	0.034
C9	-0.829	1.127	-0.965
F10	-1.701	0.905	-1.876
H11	1.931	1.170	1.711
H12	0.269	-0.737	1.798
H13	-0.959	-2.225	-0.198
H14	-1.044	-1.412	-1.671
H15	-1.846	-0.144	0.671
H16	-1.131	2.091	-0.404
H17	0.198	1.161	-1.549

Relaxed:
atom	x (Å)	y (Å)	z (Å)
O1	0.283	2.150	1.610
C2	0.953	1.158	1.465
C3	0.409	-0.136	0.910
C4	1.443	-0.888	0.082
O5	2.628	-0.893	0.232
O6	0.811	-1.572	-0.890
C7	-0.617	-1.412	-0.763
C8	-0.819	-0.104	0.003
C9	-0.814	1.076	-0.952
F10	-1.839	0.895	-1.872
H11	2.016	1.125	1.753
H12	0.210	-0.772	1.782
H13	-1.010	-2.268	-0.213
H14	-1.036	-1.391	-1.763
H15	-1.754	-0.111	0.558
H16	-0.986	2.012	-0.434
H17	0.122	1.130	-1.511

**N[C@@](O)(Cc1ccc(F)cc1)[N+](=O)[O-]**

Relaxed:
atom	x (Å)	y (Å)	z (Å)
N1	-2.990	0.822	1.008
C2	-1.602	0.677	0.824
O3	-0.978	0.745	2.045
C4	-1.280	-0.584	0.019
C5	0.182	-0.749	-0.281
C6	1.041	-1.300	0.669
C7	2.402	-1.423	0.418
C8	2.889	-0.984	-0.800
F9	4.202	-1.101	-1.053
C10	2.070	-0.433	-1.768
C11	0.711	-0.319	-1.498
N12	-1.015	1.870	-0.039
O13	0.002	2.417	0.361
O14	-1.600	2.130	-1.075
H15	-3.475	0.911	0.127
H16	-3.198	1.609	1.607
H17	-0.118	1.164	1.901
H18	-1.650	-1.405	0.630
H19	-1.861	-0.555	-0.902
H20	0.641	-1.642	1.615
H21	3.078	-1.853	1.141
H22	2.492	-0.105	-2.706
H23	0.057	0.113	-2.244

3768 meV higher:
atom	x (Å)	y (Å)	z (Å)
N1	-2.990	0.822	1.008
C2	-1.602	0.677	0.824
O3	-0.978	0.745	2.045
C4	-1.280	-0.584	0.019
C5	0.023	-0.877	0.084
C6	1.041	-1.300	0.669
C7	2.402	-1.423	0.418
C8	2.889	-0.984	-0.800
F9	4.202	-1.101	-1.053
C10	2.070	-0.433	-1.768
C11	0.711	-0.319	-1.498
N12	-1.015	1.870	-0.039
O13	0.002	2.417	0.361
O14	-1.600	2.130	-1.075
H15	-3.475	0.911	0.127
H16	-3.198	1.609	1.607
H17	-0.118	1.164	1.901
H18	-1.650	-1.405	0.630
H19	-1.861	-0.555	-0.902
H20	0.641	-1.642	1.615
H21	3.078	-1.853	1.141
H22	2.492	-0.105	-2.706
H23	0.057	0.113	-2.244